Calculated enthalpies of isomers (gas phase, 298.15 K)

C11H18OSi (±1 kJ/mol)

| isomer | relative enthalpy (kJ/mol) |
| --- | --- |
| C=C/C=C(\C(=O)C1CC1)[Si](C)(C)C | 0 |
| C=C/C=C(/C(=O)C1CC1)[Si](C)(C)C | 3 |

C8H17ClN2O2S2 (±1 kJ/mol)

| isomer | relative enthalpy (kJ/mol) |
| --- | --- |
| CC(C)[C@@]1(CS(N)(=O)=O)CCN[C@H](Cl)S1 | 0 |
| CC(C)[C@@]1(CS(N)(=O)=O)CCN[C@@H](Cl)S1 | 15 |

C15H11NS (±3 kJ/mol)

| isomer | relative enthalpy (kJ/mol) |
| --- | --- |
| N#Cc1ccc(C(=S)Cc2ccccc2)cc1 | 0 |
| N#Cc1ccc(/C=C/C=C/c2cccs2)cc1 | 41 |

C5H5F4NO3 (±2 kJ/mol)

| isomer | relative enthalpy (kJ/mol) |
| --- | --- |
| O=C(CCF)O/N=C\OC(F)(F)F | 0 |
| O=C(COC(F)(F)F)O/N=C\CF | 19 |